## Computed conformers (isolated molecules, atoms numbered as in the SMILES, hydrogens last, ±0.4 kJ/mol)

### CC(C)c1ccc([C@H](C)[C@H]2CC[C@H](/C=N\O)C2)cc1C(N)=O

| conformer | shape | ΔE (kJ/mol) |
| --- | --- | --- |
| 1 | C1-C2-C4-C5 -83°; C6-C7-C8-C9 56°; C7-C8-C10-C11 -156°; C12-C13-C14-N15 159°; C14-N15-O16-H43 175°; hydrogen bond N21-H···O16 2.16 Å | 0.0 |
| 2 | C1-C2-C4-C5 -82°; C6-C7-C8-C9 55°; C7-C8-C10-C11 -158°; C12-C13-C14-N15 132°; C14-N15-O16-H43 -175°; hydrogen bond N21-H···O16 2.22 Å | 0.5 |
| 3 | C1-C2-C4-C5 -133°; C6-C7-C8-C9 -138°; C7-C8-C10-C11 -64°; C12-C13-C14-N15 129°; C14-N15-O16-H43 -172°; hydrogen bond N21-H···O16 2.10 Å | 1.8 |
| 4 | C1-C2-C4-C5 82°; C6-C7-C8-C9 59°; C7-C8-C10-C11 -176°; C12-C13-C14-N15 86°; C14-N15-O16-H43 178° | 7.5 |
| 5 | C1-C2-C4-C5 -106°; C6-C7-C8-C9 61°; C7-C8-C10-C11 -175°; C12-C13-C14-N15 71°; C14-N15-O16-H43 178° | 9.4 |

### CC(C)c1ccc([C@H](C=O)COC(=O)O)c(S(C)(=O)=O)c1

| conformer | shape | ΔE (kJ/mol) |
| --- | --- | --- |
| 1 | C1-C2-C4-C5 -116°; C6-C7-C8-C9 73°; C7-C8-C9-O10 -104°; C7-C8-C11-O12 -168°; C8-C11-O12-C13 79° | 0.0 |
| 2 | C1-C2-C4-C5 -109°; C6-C7-C8-C9 63°; C7-C8-C9-O10 -119°; C7-C8-C11-O12 -66°; C8-C11-O12-C13 172° | 2.2 |
| 3 | C1-C2-C4-C5 62°; C6-C7-C8-C9 -133°; C7-C8-C9-O10 39°; C7-C8-C11-O12 -165°; C8-C11-O12-C13 79° | 3.6 |
| 4 | C1-C2-C4-C5 -88°; C6-C7-C8-C9 84°; C7-C8-C9-O10 -118°; C7-C8-C11-O12 -44°; C8-C11-O12-C13 -70° | 6.6 |
| 5 | C1-C2-C4-C5 -121°; C6-C7-C8-C9 59°; C7-C8-C9-O10 -121°; C7-C8-C11-O12 -66°; C8-C11-O12-C13 103° | 14.7 |

### CC(C)c1ccc(C(F)(F)F)c(CCO)c1

| conformer | shape | ΔE (kJ/mol) |
| --- | --- | --- |
| 1 | C1-C2-C4-C5 118°; C6-C7-C8-F9 -5°; C7-C12-C13-C14 -95°; C12-C13-C14-O15 -63°; C13-C14-O15-H30 68° | 0.0 |
| 2 | C1-C2-C4-C5 -119°; C6-C7-C8-F9 -126°; C7-C12-C13-C14 -96°; C12-C13-C14-O15 -179°; C13-C14-O15-H30 -69° | 3.3 |
| 3 | C1-C2-C4-C5 -62°; C6-C7-C8-F9 6°; C7-C12-C13-C14 96°; C12-C13-C14-O15 178°; C13-C14-O15-H30 69° | 3.5 |
| 4 | C1-C2-C4-C5 -119°; C6-C7-C8-F9 -125°; C7-C12-C13-C14 -97°; C12-C13-C14-O15 -179°; C13-C14-O15-H30 64° | 6.2 |
| 5 | C1-C2-C4-C5 -63°; C6-C7-C8-F9 -5°; C7-C12-C13-C14 -98°; C12-C13-C14-O15 -179°; C13-C14-O15-H30 64° | 6.3 |